Conformers, calculated (isolated molecules, atoms numbered as in the SMILES, hydrogens last, machine-learned potential, ±0.4 kJ/mol):

**O=C(O)[C@@H]1CNCc2cn[nH]c21**

conformer	shape	ΔE (kJ/mol)
1	O1-C2-O3-H13 2°; O1-C2-C4-C5 11°	0.0
2	O1-C2-O3-H13 0°; O1-C2-C4-C5 151°	2.4
3	O1-C2-O3-H13 0°; O1-C2-C4-C5 -1°	4.0
4	O1-C2-O3-H13 -1°; O1-C2-C4-C5 -167°	4.4
5	O1-C2-O3-H13 -177°; O1-C2-C4-C5 -81°	19.2

**CC(=O)C/C=C/OO**

conformer	shape	ΔE (kJ/mol)
1	C1-C2-C4-C5 -178°; C2-C4-C5-C6 122°; C5-C6-O7-O8 -2°; C6-O7-O8-H16 94°	0.0
2	C1-C2-C4-C5 79°; C2-C4-C5-C6 -117°; C5-C6-O7-O8 -3°; C6-O7-O8-H16 117°	0.7
3	C1-C2-C4-C5 -86°; C2-C4-C5-C6 115°; C5-C6-O7-O8 -2°; C6-O7-O8-H16 114°	1.1
4	C1-C2-C4-C5 63°; C2-C4-C5-C6 105°; C5-C6-O7-O8 2°; C6-O7-O8-H16 -119°	2.3

**NS(=O)(=O)C[N+](=O)[O-]**

conformer	shape	ΔE (kJ/mol)
1	H9-N1-S2-O3 -52°; N1-S2-C5-N6 -69°; S2-C5-N6-O7 58°	0.0
2	H9-N1-S2-O3 -113°; N1-S2-C5-N6 74°; S2-C5-N6-O7 136°	3.0
3	H9-N1-S2-O3 -134°; N1-S2-C5-N6 -180°; S2-C5-N6-O7 90°	13.4

**O=C(/C=C(/O)C(F)F)Cc1ccc(F)cc1**

conformer	shape	ΔE (kJ/mol)
1	O1-C2-C3-C4 -7°; C3-C4-O5-H18 173°; C3-C4-C6-F7 90°; O1-C2-C9-C10 -113°; C2-C9-C10-C11 63°	0.0
2	O1-C2-C3-C4 -4°; C3-C4-O5-H18 172°; C3-C4-C6-F7 -155°; O1-C2-C9-C10 112°; C2-C9-C10-C11 110°	0.3
3	O1-C2-C3-C4 -2°; C3-C4-O5-H18 173°; C3-C4-C6-F7 -156°; O1-C2-C9-C10 107°; C2-C9-C10-C11 111°	0.4
4	O1-C2-C3-C4 7°; C3-C4-O5-H18 -172°; C3-C4-C6-F7 154°; O1-C2-C9-C10 -9°; C2-C9-C10-C11 -110°	3.5